A relaxed molecule: calculated positions (bohr); atoms in the order of the SMILES, hydrogens last

atom	x (bohr)	y (bohr)	z (bohr)
C1	-3.784	4.683	1.668
C2	-3.114	1.886	1.601
C3	-0.961	1.301	-0.244
C4	1.646	2.136	0.707
C5	2.775	-0.231	1.963
C6	1.862	-2.411	0.313
S7	3.817	-2.558	-2.508
C8	2.337	-5.161	-4.122
C9	-0.741	-1.560	-0.537
O10	-2.400	-2.943	-1.284
H11	-2.170	5.838	2.216
H12	-5.299	5.044	3.012
H13	-4.412	5.318	-0.188
H14	-2.582	1.241	3.492
H15	-4.762	0.782	1.040
H16	-1.432	2.113	-2.079
H17	2.834	2.715	-0.869
H18	1.534	3.716	2.022
H19	4.824	-0.155	2.120
H20	2.006	-0.472	3.861
H21	1.825	-4.255	1.223
H22	0.358	-4.757	-4.500
H23	2.499	-6.883	-3.013
H24	3.350	-5.393	-5.895

SMILES: CC[C@H]1CC[C@H](SC)C1=O